Bonds broken and formed, calculated (isolated molecules, 298.15 K, bond dissociation enthalpies in kJ/mol, from a machine-learned potential, ±2 kJ/mol):

C#CCC(O)CC=O + N (ammonia) → NCC=O + C#CCCO ((2-hydroxyethyl)acetylene): ΔH 60 kJ/mol
  broken: C-C in C#CCC(O)CC=O 344, N-H in N (ammonia) 449
  formed: C-N in NCC=O 332, C-H in C#CCCO ((2-hydroxyethyl)acetylene) 401